Computed reaction enthalpies from bond strengths (gas phase, 298.15 K, bond dissociation enthalpies in kcal/mol, from a machine-learned potential, ±0.4 kcal/mol)

CC(F)[N+](=O)[O-] + ammonia, N → NF + CC[N+](=O)[O-]: ΔH 49.9 kcal/mol
  broken: F-C in CC(F)[N+](=O)[O-] 108.1, N-H in ammonia, N 107.2
  formed: F-N in NF 69.7, C-H in CC[N+](=O)[O-] 95.7